# Bond strengths (computed, isolated molecules, 298.15 K, from a machine-learned potential, ±0.5 kcal/mol)

## CC(=O)OC=CC#N

| bond | radicals formed | bond dissociation enthalpy (kcal/mol) |
| --- | --- | --- |
| C-C | [CH3] (methyl radical) + N#CC=CO[C]=O | 97.2 |
| C-O | C[C]=O (acetyl radical) + N#CC=C[O] | 74.7 |
| C-O | CC([O])=O + [CH]=CC#N | 102.9 |
| C-C | [CH]=COC(C)=O + [C]#N | 134.5 |
| C-H | [CH2]C(=O)OC=CC#N + [H] (hydrogen atom) | 98.3 |
| C-H | CC(=O)O[C]=CC#N + [H] (hydrogen atom) | 115.1 |
| C-H | CC(=O)OC=[C]C#N + [H] (hydrogen atom) | 109.6 |

## CC(C)(C)C=CC#N

| bond | radicals formed | bond dissociation enthalpy (kcal/mol) |
| --- | --- | --- |
| C-C | [CH3] (methyl radical) + C[C](C)C=CC#N | 70.0 |
| C-C | C[C](C)C (tert-butyl radical) + [CH]=CC#N | 101.9 |
| C-C | [CH]=CC(C)(C)C + [C]#N | 132.8 |
| C-H | [CH2]C(C)(C)C=CC#N + [H] (hydrogen atom) | 102.4 |
| C-H | CC(C)(C)[C]=CC#N + [H] (hydrogen atom) | 109.9 |
| C-H | CC(C)(C)C=[C]C#N + [H] (hydrogen atom) | 106.0 |

## COCC=CC#N

| bond | radicals formed | bond dissociation enthalpy (kcal/mol) |
| --- | --- | --- |
| C-O | [CH3] (methyl radical) + N#CC=CC[O] | 84.8 |
| C-O | C[O] (methoxy radical) + [CH2]C=CC#N | 68.4 |
| C-C | [CH2]OC + [CH]=CC#N | 101.0 |
| C-C | [CH]=CCOC + [C]#N | 133.5 |
| C-H | [CH2]OCC=CC#N + [H] (hydrogen atom) | 97.1 |
| C-H | CO[CH]C=CC#N + [H] (hydrogen atom) | 77.2 |
| C-H | COC[C]=CC#N + [H] (hydrogen atom) | 112.1 |
| C-H | COCC=[C]C#N + [H] (hydrogen atom) | 107.8 |